# Bonds broken and formed, calculated (isolated molecules, 298.15 K, bond dissociation enthalpies in kcal/mol, ±0.6 kcal/mol)

COC(=O)C1CCCC(C(C)C)O1 + C → CC + CCC1CCCC(C(=O)OC)O1
Broken: C-C in COC(=O)C1CCCC(C(C)C)O1 88.9, C-H in C 104.7
Formed: C-C in CC 90.0, C-H in CCC1CCCC(C(=O)OC)O1 100.0
ΔH = 193.6 - 190.0 = 3.6 kcal/mol